Computed conformers (isolated molecules, atoms numbered as in the SMILES, hydrogens last, ±0.004 eV)

**COCC1CCCCC1 (methoxymethylcyclohexane)**

conformer: shape | energy above the lowest (eV)
- 1: C1-O2-C3-C4 -180°; O2-C3-C4-C5 62°; C3 on C4 equatorial | 0.000
- 2: C1-O2-C3-C4 -180°; O2-C3-C4-C5 -62°; C3 on C4 equatorial | 0.013
- 3: C1-O2-C3-C4 71°; O2-C3-C4-C5 57°; C3 on C4 equatorial | 0.044
- 4: C1-O2-C3-C4 120°; O2-C3-C4-C5 60°; C3 on C4 equatorial | 0.108

**COc1ccc([C@H]2CC[C@@H](C(C)=O)CC2)cc1**

- 1: C1-O2-C3-C4 -180°; C5-C6-C7-C8 -64°; C9-C10-C11-C12 -50°; C6 on C7 equatorial; C11 on C10 axial | 0.000
- 2: C1-O2-C3-C4 -179°; C5-C6-C7-C8 113°; C9-C10-C11-C12 -50°; C6 on C7 equatorial; C11 on C10 axial | 0.003
- 3: C1-O2-C3-C4 180°; C5-C6-C7-C8 113°; C9-C10-C11-C12 -50°; C6 on C7 equatorial; C11 on C10 axial | 0.003

**COc1ccc([C@H]2CC[C@H](C(C)=O)CC2)cc1**

- 1: C1-O2-C3-C4 -178°; C5-C6-C7-C8 -63°; C9-C10-C11-C12 84°; C6 on C7 equatorial; C11 on C10 equatorial | 0.000
- 2: C1-O2-C3-C4 179°; C5-C6-C7-C8 116°; C9-C10-C11-C12 84°; C6 on C7 equatorial; C11 on C10 equatorial | 0.007
- 3: C1-O2-C3-C4 0°; C5-C6-C7-C8 117°; C9-C10-C11-C12 74°; C6 on C7 equatorial; C11 on C10 equatorial | 0.007
- 4: C1-O2-C3-C4 -1°; C5-C6-C7-C8 117°; C9-C10-C11-C12 173°; C6 on C7 equatorial; C11 on C10 equatorial | 0.007
- 5: C1-O2-C3-C4 179°; C5-C6-C7-C8 119°; C9-C10-C11-C12 109°; C6 on C7 equatorial; C11 on C10 equatorial | 0.015

**COc1ccc([C@H]2CC[C@H](C=O)CC2)cc1**

- 1: C1-O2-C3-C4 0°; C5-C6-C7-C8 120°; C9-C10-C11-O12 -1°; C6 on C7 equatorial; C11 on C10 equatorial | 0.000
- 2: C1-O2-C3-C4 0°; C5-C6-C7-C8 -63°; C9-C10-C11-O12 -125°; C6 on C7 equatorial; C11 on C10 equatorial | 0.006
- 3: C1-O2-C3-C4 1°; C5-C6-C7-C8 123°; C9-C10-C11-O12 0° | 0.250
- 4: C1-O2-C3-C4 0°; C5-C6-C7-C8 120°; C9-C10-C11-O12 -118° | 0.272
- 5: C1-O2-C3-C4 179°; C5-C6-C7-C8 118°; C9-C10-C11-O12 -119° | 0.280

**COc1ccc([C@H]2CC[C@@H](CC(=O)O)CC2)cc1**

- 1: C1-O2-C3-C4 179°; C5-C6-C7-C8 113°; C9-C10-C11-C12 46°; C10-C11-C12-O13 87°; C11-C12-O14-H32 180°; C6 on C7 equatorial; C11 on C10 axial | 0.000
- 2: C1-O2-C3-C4 180°; C5-C6-C7-C8 126°; C9-C10-C11-C12 -167°; C10-C11-C12-O13 13°; C11-C12-O14-H32 -178° | 0.077
- 3: C1-O2-C3-C4 0°; C5-C6-C7-C8 116°; C9-C10-C11-C12 -63°; C10-C11-C12-O13 116°; C11-C12-O14-H32 179° | 0.093
- 4: C1-O2-C3-C4 1°; C5-C6-C7-C8 128°; C9-C10-C11-C12 66°; C10-C11-C12-O13 -4°; C11-C12-O14-H32 180° | 0.122
- 5: C1-O2-C3-C4 180°; C5-C6-C7-C8 -69°; C9-C10-C11-C12 -63°; C10-C11-C12-O13 111°; C11-C12-O14-H32 179° | 0.127

**COc1ccc([C@H]2CC[C@H](CC(=O)O)CC2)cc1**

- 1: C1-O2-C3-C4 0°; C5-C6-C7-C8 119°; C9-C10-C11-C12 69°; C10-C11-C12-O13 14°; C11-C12-O14-H32 -178°; C6 on C7 equatorial; C11 on C10 equatorial | 0.000
- 2: C1-O2-C3-C4 180°; C5-C6-C7-C8 121°; C9-C10-C11-C12 69°; C10-C11-C12-O13 15°; C11-C12-O14-H32 -178°; C6 on C7 equatorial; C11 on C10 equatorial | 0.004
- 3: C1-O2-C3-C4 0°; C5-C6-C7-C8 116°; C9-C10-C11-C12 58°; C10-C11-C12-O13 -121°; C11-C12-O14-H32 -180°; C6 on C7 equatorial; C11 on C10 equatorial | 0.018
- 4: C1-O2-C3-C4 0°; C5-C6-C7-C8 -60°; C9-C10-C11-C12 179°; C10-C11-C12-O13 121°; C11-C12-O14-H32 -180°; C6 on C7 equatorial; C11 on C10 equatorial | 0.024
- 5: C1-O2-C3-C4 1°; C5-C6-C7-C8 -62°; C9-C10-C11-C12 -63°; C10-C11-C12-O13 -1°; C11-C12-O14-H32 180°; C6 on C7 equatorial; C11 on C10 equatorial | 0.059